**Calculated effects of one substituent (isolated molecules, 298.15 K, ±0.5 kcal/mol)**

**Bond dissociation enthalpy**

| substituent | molecule | product | bond dissociation enthalpy (kcal/mol) |
| --- | --- | --- | --- |
| formyl | NCC(N)C(=O)OCC=O | NCC(N)C(=O)O[CH]C=O + [H] | 89.8 |
| acetyl | CC(=O)COC(=O)C(N)CN | CC(=O)[CH]OC(=O)C(N)CN + [H] | 91.5 |
| methoxycarbonyl | COC(=O)COC(=O)C(N)CN | COC(=O)[CH]OC(=O)C(N)CN + [H] | 94.1 |
| cyano | N#CCOC(=O)C(N)CN | N#C[CH]OC(=O)C(N)CN + [H] | 94.5 |
| methylthio | CSCOC(=O)C(N)CN | CS[CH]OC(=O)C(N)CN + [H] | 94.7 |
| carbamoyl | NCC(N)C(=O)OCC(N)=O | NCC(N)C(=O)O[CH]C(N)=O + [H] | 98.1 |
| acetamido | CC(=O)NCOC(=O)C(N)CN | CC(=O)N[CH]OC(=O)C(N)CN + [H] | 98.3 |
| bromo | NCC(N)C(=O)OCBr | NCC(N)C(=O)O[CH]Br + [H] | 100.0 |
| benzyl | NCC(N)C(=O)OCCc1ccccc1 | NCC(N)C(=O)O[CH]Cc1ccccc1 + [H] | 100.0 |
| hydroxymethyl | NCC(N)C(=O)OCCO | NCC(N)C(=O)O[CH]CO + [H] | 100.3 |
| acetoxy | CC(=O)OCOC(=O)C(N)CN | CC(=O)O[CH]OC(=O)C(N)CN + [H] | 101.0 |
| fluoro | NCC(N)C(=O)OCF | NCC(N)C(=O)O[CH]F + [H] | 101.7 |

**Deprotonation enthalpy**

| substituent | molecule | product | deprotonation enthalpy (kcal/mol) |
| --- | --- | --- | --- |
| carboxy | O=C(O)CC(=O)Cc1cccs1 | O=C(O)[CH-]C(=O)Cc1cccs1 | 327.5 |
| vinyl | C=CCC(=O)Cc1cccs1 | C=C[CH-]C(=O)Cc1cccs1 | 347.0 |
| 4-aminophenyl | Nc1ccc(CC(=O)Cc2cccs2)cc1 | Nc1ccc([CH-]C(=O)Cc2cccs2)cc1 | 349.0 |
| bromo | O=C(CBr)Cc1cccs1 | O=C([CH-]Br)Cc1cccs1 | 350.6 |
| trimethylsilyl | C[Si](C)(C)CC(=O)Cc1cccs1 | C[Si](C)(C)[CH-]C(=O)Cc1cccs1 | 352.3 |
| methoxymethyl | COCCC(=O)Cc1cccs1 | COC[CH-]C(=O)Cc1cccs1 | 353.5 |
| H | 2-(2-oxopropyl)thiophene, CC(=O)Cc1cccs1 | [CH2-]C(=O)Cc1cccs1 | 361.8 |

**Proton affinity**

| substituent | molecule | product | proton affinity (kcal/mol) |
| --- | --- | --- | --- |
| nitro | C#CCNC(=O)OC[N+](=O)[O-] | C#CCNC(=[OH+])OC[N+](=O)[O-] | 196.4 |
| cyano | C#CCNC(=O)OCC#N | C#CCNC(=[OH+])OCC#N | 199.1 |
| bromo | C#CCNC(=O)OCBr | C#CCNC(=[OH+])OCBr | 200.4 |
| fluoro | C#CCNC(=O)OCF | C#CCNC(=[OH+])OCF | 201.7 |
| mercapto | C#CCNC(=O)OCS | C#CCNC(=[OH+])OCS | 204.3 |
| methylsulfonyl | C#CCNC(=O)OCS(C)(=O)=O | C#CCNC(=[OH+])OCS(C)(=O)=O | 206.6 |
| H | C#CCNC(=O)OC | C#CCNC(=[OH+])OC | 207.8 |
| carboxy | C#CCNC(=O)OCC(=O)O | C#CCNC(=[OH+])OCC(=O)O | 208.7 |
| phenyl | C#CCNC(=O)OCc1ccccc1 | C#CCNC(=[OH+])OCc1ccccc1 | 211.2 |
| acetoxy | C#CCNC(=O)OCOC(C)=O | C#CCNC(=[OH+])OCOC(C)=O | 213.9 |
| amino | C#CCNC(=O)OCN | C#CCNC(=[OH+])OCN | 214.3 |
| carbamoyl | C#CCNC(=O)OCC(N)=O | C#CCNC(=[OH+])OCC(N)=O | 217.5 |